Enthalpies of isomers of C12H25N3O3S3, computed (gas phase, 298.15 K, ±1.3 kJ/mol):

| isomer | relative enthalpy (kJ/mol) |
| --- | --- |
| CN[C@H]1C[C@H](OC)C[C@H]1NS(=O)(=O)[C@@H]1N[C@H](CS)CCS1 | 4.3 |
| CN[C@H]1C[C@@H](OC)C[C@H]1NS(=O)(=O)[C@@H]1N[C@@H](CS)CCS1 | 3.6 |
| CN[C@H]1C[C@H](OC)C[C@H]1NS(=O)(=O)[C@H]1N[C@@H](CS)CCS1 | 0.0 |
| CN[C@H]1C[C@H](OC)C[C@H]1NS(=O)(=O)[C@@H]1N[C@@H](CS)CCS1 | 0.0 |